## Tautomeric equilibria (calculated, gas phase, 298.15 K, machine-learned potential, ±2 kJ/mol)

| tautomer A | tautomer B | ΔH (A to B) (kJ/mol) | ΔG (A to B) (kJ/mol) |
| --- | --- | --- | --- |
| CC(=O)OC(C=O)CN | CC(=O)OC(=CO)CN | 25 | 27 |
| CC(=O)OC(C=O)CN | C=C(O)OC(=CO)CN | 121 | 128 |
| CC(=O)OC(C=O)CN | C=C(O)OC(C=O)CN | 103 | 107 |
| CC(=O)OC(C=O)CP(C)C | CC(=O)OC(=CO)CP(C)C | 33 | 32 |
| CC(=O)OC(C=O)CP(C)C | C=C(O)OC(C=O)CP(C)C | 112 | 115 |
| CC(=O)OC(C=O)CP(C)C | C=C(O)OC(=CO)CP(C)C | 137 | 138 |
| CC(=O)OCC(C=O)C1CCC1 | CC(=O)OCC(=CO)C1CCC1 | 12 | 17 |
| CC(=O)OCC(C=O)C1CCC1 | C=C(O)OCC(C=O)C1CCC1 | 106 | 107 |
| CC(=O)OCC(C=O)C1CCC1 | C=C(O)OCC(=CO)C1CCC1 | 136 | 140 |